Calculated acidities (gas phase, 298.15 K, ±0.03 eV)

CCC(NC(=O)c1ccccc1)SC

{"ion_formed": "CCC([N-]C(=O)c1ccccc1)SC", "atom": "N", "deprotonation_enthalpy_ev": 14.986}

O=C(NS(=O)(=O)c1nnn[nH]1)C1CC1O

{"ion_formed": "O=C(NS(=O)(=O)c1nnn[n-]1)C1CC1O", "atom": "N", "deprotonation_enthalpy_ev": 13.108}
{"ion_formed": "O=C([N-]S(=O)(=O)c1nnn[nH]1)C1CC1O", "atom": "N", "deprotonation_enthalpy_ev": 13.453}

O=C(Oc1ccccc1)C1CCCCN1

{"ion_formed": "O=C(Oc1ccccc1)[C-]1CCCCN1", "atom": "C", "deprotonation_enthalpy_ev": 15.573}
{"ion_formed": "O=C(Oc1ccccc1)C1CCCC[N-]1", "atom": "N", "deprotonation_enthalpy_ev": 16.399}